# Proton affinities (computed, gas phase, 298.15 K, ±0.5 kcal/mol)

## C#CN1CCC(C#N)C1

ion formed,atom,proton affinity (kcal/mol)
C#C[NH+]1CCC(C#N)C1,N,202.9
C#CN1CCC(C#[NH+])C1,N,192.1

## CC(C)(C)NCC(=O)O

ion formed,atom,proton affinity (kcal/mol)
CC(C)(C)[NH2+]CC(=O)O,N,226.8